Calculated electron affinities of radicals (gas phase, 298.15 K, machine-learned potential, ±0.5 kcal/mol)

| radical | anion | electron affinity (kcal/mol) |
| --- | --- | --- |
| CN(C)C1CC[N]S1 | CN(C)C1CC[N-]S1 | 18.6 |
| CC([NH])CF | CC([NH-])CF | 26.4 |
| C=C[CH]C(=O)NCF | C=C[CH-]C(=O)NCF | 41.0 |
| [CH2]C(=O)NCOCC=C | C=CCOCNC([CH2-])=O | 42.3 |
| C#CCC([O])CN(C)C | C#CCC([O-])CN(C)C | 50.2 |
| [CH2]S(=O)(=O)CC(=O)OC | [CH2-]S(=O)(=O)CC(=O)OC | 56.3 |
| [O]Cc1cccnc1F | [O-]Cc1cccnc1F | 57.0 |
| C=CCOC[N]C(C)=O | C=CCOC[N-]C(C)=O | 67.6 |
| COC(=O)[CH]S(C)(=O)=O | COC(=O)[CH-]S(C)(=O)=O | 72.0 |
| [C]#CCC(O)CN(C)C | [C-]#CCC(O)CN(C)C | 73.4 |
| C=CCC(=O)[N]CF | C=CCC(=O)[N-]CF | 73.5 |
| [C]#Cn1nnc(Br)n1 | [C-]#Cn1nnc(Br)n1 | 95.7 |